Computed reaction enthalpies from bond strengths (gas phase, 298.15 K, bond dissociation enthalpies in kcal/mol, ±0.5 kcal/mol)

C=CC1CCC(S)CC1 + O → C=CO + SC1CCCCC1; broken C-C in C=CC1CCC(S)CC1 99.9, O-H in O 118.6; formed C-O in C=CO 109.7, C-H in SC1CCCCC1 99.2; ΔH 218.5 - 208.9 = 9.6 kcal/mol